Electron affinities of radicals, computed (gas phase, 298.15 K, ±2 kJ/mol):

radical                     anion                        electron affinity (kJ/mol)
ClC1CC[N]C1                 ClC1CC[N-]C1                 102
N[CH]S(=O)(=O)NCF           N[CH-]S(=O)(=O)NCF           161
NCS(=O)(=O)[N]CF            NCS(=O)(=O)[N-]CF            353
N#C[C]1CN(Cc2ccccc2)CCO1    N#C[C-]1CN(Cc2ccccc2)CCO1    135
N#CC([O])(CCO)Cc1ccncc1     N#CC([O-])(CCO)Cc1ccncc1     371
[O]C(=O)CC1C=COC=C1         O=C([O-])CC1C=COC=C1         345
O=C(O)[CH]C1C=COC=C1        O=C(O)[CH-]C1C=COC=C1        192
CN(C)C1[CH]C(=O)N(C2CC2)C1  CN(C)C1[CH-]C(=O)N(C2CC2)C1  164
C=CC[N]c1cccc(Cl)c1         C=CC[N-]c1cccc(Cl)c1         198